Computed geometry (gas phase, Å, at the energy minimum):

30
C13H14O2S
O -3.3675 2.5507 -1.1561
H 4.2675 -2.5745 1.5300
H 3.2640 -0.3643 1.4473
C 0.1946 -0.4798 -0.0008
C 3.6607 -2.9583 0.7122
C -0.9871 0.3834 -0.2426
C -1.3947 0.8802 2.1601
C 1.3385 -2.5990 -0.1958
H -1.0448 3.1843 -2.5498
H -0.6169 -2.2118 -0.9779
H -1.1973 2.0135 -3.9100
H 1.2981 1.0549 1.0109
H 1.3431 -3.6262 -0.5371
C 2.4146 -0.7753 0.9172
O -0.9417 -0.0801 -2.5752
H -1.8727 1.4882 4.1281
H 4.2854 -2.9868 -0.1812
C 0.2288 -1.8039 -0.4431
H -2.8145 2.3197 2.7694
C 1.3043 0.0259 0.6756
H -0.6446 0.1666 2.4736
H -2.4825 1.6770 0.4704
C -1.6649 1.0231 0.7449
C -2.0644 1.6008 3.0715
S -2.8222 1.6400 -2.1944
H -2.3726 3.3527 -3.7283
C -1.4105 0.5296 -1.6428
C 2.4498 -2.0987 0.4848
C -1.7266 2.6505 -3.2082
H 3.3761 -3.9826 0.9471
SMILES: C=C/C=C(/C(=O)[S@](C)=O)c1ccc(C)cc1

39
C17H16N4S2
C 1.6427 2.2993 1.2353
C 1.5967 -0.0778 0.5760
H -3.0645 1.0754 0.4388
N -0.1757 -0.8238 -0.9225
H -2.5149 2.7413 0.7770
H 3.7609 1.5599 2.6479
S -0.1355 4.1771 0.2565
S -1.5117 1.8782 -1.2422
C -3.2701 -2.7373 -0.9805
C -1.3459 -1.2121 -0.6128
C -0.1110 1.4974 -0.2247
C -2.2494 -3.7899 -3.1671
H 1.7269 -2.4427 -1.1185
C 2.2349 -1.3533 0.6728
C 0.4089 0.2101 -0.1741
C 0.8764 5.1418 1.3857
N -3.4357 -4.2160 -2.7277
C -2.8138 2.0397 0.0027
H 2.5175 -3.3933 0.1457
C 3.3221 0.7399 2.0890
C -1.4952 -2.8068 -2.5391
H -3.6820 2.4337 -0.5215
H 2.1506 3.0762 1.7872
H 3.8557 -2.3961 1.5686
H -3.7511 -2.3521 -0.0898
C 1.7961 -2.6008 -0.0454
C 0.5407 2.5686 0.4656
H 0.7842 4.7825 2.4085
C -2.0266 -2.2525 -1.3890
H -1.9036 -4.2716 -4.0706
C 2.1722 0.9913 1.3004
N 3.9011 -0.4294 2.1886
H -1.8830 -0.8108 0.2506
H 1.9201 5.1501 1.0793
H 0.4839 6.1541 1.3267
N -3.9509 -3.6831 -1.6226
H 0.8197 -2.9440 0.2939
C 3.3503 -1.4431 1.4773
H -0.5408 -2.4803 -2.9258
SMILES: CSc1cc2cncc(C)c2c(/N=C/c2ccnnc2)c1SC

39
C17H16N4S2
C 1.8452 -1.6104 -0.0810
N -4.3398 1.1422 -0.8921
N -0.3597 0.7377 1.7740
C 1.7060 0.4662 -1.3172
H -1.5440 3.2581 -2.1560
H -1.5455 -1.3495 -0.0289
N 2.1304 -3.7171 1.0455
C -2.4657 0.5350 0.5000
C -2.3143 -0.6208 -0.2428
C 0.7541 0.9584 -0.3691
C 2.3754 -2.9176 0.0382
H 2.7686 3.1859 -1.1001
C 1.3268 -3.2301 2.0216
S 2.2844 1.4351 -2.6841
C 0.9942 -1.1160 0.9355
C 0.4331 0.1911 0.7487
H -2.1152 1.4374 2.4531
C -0.9344 2.3601 -2.0767
H 3.0267 -3.2895 -0.7454
C -3.2108 -0.8198 -1.2906
H 2.9085 -1.1819 -1.9099
C -3.5229 1.3733 0.1296
C -0.1052 -1.6402 3.2423
H -1.5878 1.4944 -2.0012
H 0.2015 -0.7023 3.6970
H -3.7142 2.2914 0.6709
C 0.7390 -1.9830 2.0448
C -1.6100 0.9204 1.6399
C 2.2030 -0.8032 -1.1826
H -3.1544 -1.7024 -1.9123
H 1.1523 -3.9046 2.8505
C 3.3522 2.5960 -1.8016
S 0.0297 2.5659 -0.5592
H -0.0130 -2.4354 3.9798
H 3.7799 3.2499 -2.5584
H -1.1595 -1.5448 2.9834
N -4.1813 0.0320 -1.6143
H 4.1493 2.0617 -1.2915
H -0.2825 2.2764 -2.9399
SMILES: CSc1cc2cncc(C)c2c(/N=C\c2ccnnc2)c1SC

17
C5H7N3O2
H 0.9750 -2.5946 -1.8268
C -0.8723 0.4333 1.3964
O 1.9192 0.8436 -0.7916
H 0.6817 1.7345 1.0443
H -0.4223 -1.2104 -0.3480
H -2.3730 1.1478 2.7076
C 1.0107 -1.5127 -1.9308
N 0.4459 -0.8936 -0.7609
H 2.0495 -1.2029 -2.0170
C 0.3055 -1.1378 -3.1687
H -0.7684 1.0152 3.4339
C 0.9457 0.2857 -0.3311
O -1.4609 -0.5876 1.0907
N -0.2641 -0.8566 -4.1340
C -1.3140 1.3078 2.5373
H -1.1211 2.3608 2.3450
N 0.2627 0.8673 0.7535
SMILES: CC(=O)NC(=O)NCC#N

37
C14H21NO
C -0.4750 -2.7648 0.2729
C 0.5957 1.2974 -1.4218
H -2.9692 -2.3077 1.2378
H 0.5502 1.9166 -0.5204
C 2.0571 1.0238 -1.7637
H 3.8698 0.3204 -0.8162
H -1.4662 1.6081 0.6271
C 2.7043 2.3009 -2.2868
H -1.7339 -1.9809 -1.2987
C -1.9775 1.4862 -0.3275
H 3.7533 2.1312 -2.5284
H 0.3866 0.6258 3.3634
C -0.2581 0.0745 -1.2292
H 0.1334 1.8915 -2.2169
C -0.6814 -2.2262 -1.1494
H 2.3966 -0.4421 -0.2111
C 0.0414 -0.9468 1.9443
H -0.4064 -3.0088 -1.8558
H -2.0012 0.8257 3.9928
C -1.6924 0.1020 3.2514
H -3.0425 1.3845 -0.1459
H 2.0802 0.2635 -2.5459
H 2.6609 3.0926 -1.5357
H 0.5788 -3.0177 0.3972
H 1.0856 -1.0311 1.6729
C -0.8913 -1.7850 1.3346
O -1.5815 0.2775 -0.9617
N 0.2018 -1.0951 -1.3840
H 2.2042 2.6628 -3.1856
C -2.6328 -0.7311 2.6510
H 2.7989 1.2202 0.2579
H -3.6758 -0.6564 2.9263
H -1.8010 2.3543 -0.9618
C -0.3533 -0.0101 2.8964
C -2.2325 -1.6641 1.7026
C 2.8246 0.4945 -0.5591
H -1.0513 -3.6861 0.3768
SMILES: CO/C(CC(C)C)=N\CCc1ccccc1